Geometry and vibrations, computed (isolated molecules, Å, at the energy minimum)

**N#CC/C=C/C=C\c1ccc(C(F)(F)F)cc1, C13H10F3N**

Frequencies (harmonic, cm-1): 5, 26, 32, 50, 74, 115, 144, 182, 194, 216, 252, 282, 331, 355, 373, 404, 412, 413, 478, 528, 567, 585, 605, 640, 662, 694, 734, 759, 782, 823, 829, 857, 875, 894, 965, 979, 980, 996, 1025, 1036, 1043, 1090, 1109, 1131, 1175, 1204, 1209, 1216, 1238, 1246, 1297, 1333, 1339, 1348, 1360, 1364, 1434, 1454, 1473, 1555, 1617, 1652, 1668, 1706, 2302, 3048, 3083, 3149, 3162, 3168, 3180, 3183, 3202, 3204, 3220
Zero-point energy: 522.3 kJ/mol
Entropy at 298.15 K (vibrations below 60 cm^-1 counted as 60): 528.7 J/(mol K)
Rotational constants (GHz): 0.815, 0.211, 0.177

27
N#CC/C=C/C=C\c1ccc(C(F)(F)F)cc1
C -3.518 -1.393 1.043
H -1.131 -0.736 0.954
H -3.621 -1.868 3.069
C -0.749 -1.399 1.720
F -0.074 2.345 -4.086
C 0.379 0.608 -2.025
H -1.239 -2.833 3.177
C 1.410 0.140 0.118
C 0.678 -1.391 1.987
N -3.824 -0.749 0.133
H 2.821 1.615 0.789
H 0.018 -1.159 -0.880
C 1.970 2.163 -1.095
H 2.628 -0.731 1.685
C 1.085 1.800 -2.107
H -0.295 0.323 -2.818
C 0.946 2.697 -3.300
C 1.613 -0.699 1.308
H 2.524 3.088 -1.167
C -3.091 -2.210 2.177
C -1.605 -2.172 2.400
F 0.752 3.972 -2.939
H 1.008 -1.973 2.840
C 2.134 1.334 0.002
F 2.053 2.680 -4.060
H -3.419 -3.235 1.997
C 0.547 -0.218 -0.920

**N#CC/C=C/C=C/c1ccc(Cl)cc1, C12H10ClN**

Frequencies (harmonic, cm-1): 21, 34, 50, 98, 105, 129, 216, 223, 251, 271, 317, 356, 374, 397, 414, 452, 513, 519, 642, 677, 703, 716, 773, 834, 837, 847, 886, 890, 957, 964, 970, 980, 1020, 1032, 1041, 1120, 1125, 1174, 1199, 1233, 1239, 1246, 1304, 1329, 1330, 1338, 1355, 1379, 1437, 1473, 1531, 1611, 1641, 1669, 1704, 2303, 3047, 3081, 3146, 3152, 3160, 3165, 3182, 3194, 3213, 3214
Zero-point energy: 483.3 kJ/mol
Entropy at 298.15 K (vibrations below 60 cm^-1 counted as 60): 485.6 J/(mol K)
Rotational constants (GHz): 2.826, 0.162, 0.153

24
N#CC/C=C/C=C/c1ccc(Cl)cc1
C 0.434 1.573 0.415
H -2.110 -4.751 -0.957
C 0.776 3.968 0.659
H -0.465 0.747 -1.371
C 0.312 2.879 -0.067
C -0.744 -3.143 -0.578
C -0.086 0.471 -0.392
C -1.284 -4.239 -1.455
H 1.179 0.389 2.057
C -0.146 -0.825 -0.038
C 1.523 2.461 2.393
H 2.002 2.310 3.350
C 1.054 1.385 1.657
C -0.681 -1.848 -0.913
H -1.042 -1.529 -1.885
H 0.673 4.974 0.280
C -1.760 -3.756 -2.750
Cl 1.963 5.093 2.808
H 0.209 -1.148 0.934
N -2.127 -3.348 -3.767
H -0.159 3.046 -1.027
H -0.516 -4.993 -1.634
C 1.378 3.749 1.889
H -0.384 -3.467 0.391